# Tautomeric equilibria, calculated (isolated molecules, 298.15 K, ±0.03 eV)

{"tautomer_a": "OC1=C(F)CC(Cc2ccccc2)O1", "tautomer_b": "O=C1OC(Cc2ccccc2)CC1F", "delta_h_a_to_b_ev": -1.249, "delta_g_a_to_b_ev": -1.230}
{"tautomer_a": "OC1OC(Cc2ccccc2)C=C1S", "tautomer_b": "O=C1OC(Cc2ccccc2)CC1S", "delta_h_a_to_b_ev": -0.904, "delta_g_a_to_b_ev": -0.905}
{"tautomer_a": "OC1=C(S)CC(Cc2ccccc2)O1", "tautomer_b": "O=C1OC(Cc2ccccc2)CC1S", "delta_h_a_to_b_ev": -0.849, "delta_g_a_to_b_ev": -0.860}
{"tautomer_a": "OC1OC(Cc2ccccc2)CC1=S", "tautomer_b": "O=C1OC(Cc2ccccc2)CC1S", "delta_h_a_to_b_ev": -1.096, "delta_g_a_to_b_ev": -1.090}
{"tautomer_a": "O=C1OC(Cc2ccccc2)CC1=[N+]([O-])O", "tautomer_b": "O=C1OC(Cc2ccccc2)CC1[N+](=O)[O-]", "delta_h_a_to_b_ev": -0.200, "delta_g_a_to_b_ev": -0.235}
{"tautomer_a": "O=[N+]([O-])C1=C(O)OC(Cc2ccccc2)C1", "tautomer_b": "O=C1OC(Cc2ccccc2)CC1[N+](=O)[O-]", "delta_h_a_to_b_ev": -0.438, "delta_g_a_to_b_ev": -0.469}